Geometry (computed, gas phase, Å, at the energy minimum)

C=C(C)[C@@H]1CC[C@@H](O)CC1, C9H16O

Rotational constants (GHz): 3.004, 0.707, 0.673

26
C=C(C)[C@@H]1CC[C@@H](O)CC1 C9H16O
H -1.170 1.811 2.652
H 0.817 -2.102 1.220
H 3.314 -2.255 -1.145
H 1.166 -1.567 -1.741
H 0.143 0.313 1.569
H -1.522 1.983 -1.457
H 0.088 -3.022 -0.090
O 2.584 -2.537 -0.590
C -2.176 1.622 -0.662
C 1.540 -1.579 -0.709
H 2.442 -0.218 0.661
C 0.418 -2.026 0.205
H 0.470 0.884 -1.401
H -2.651 0.710 -1.028
H -1.535 -1.360 0.844
C -1.409 1.365 0.604
H -2.531 2.711 1.782
C 0.853 0.814 -0.379
C -0.741 -1.035 0.171
H -2.952 2.366 -0.497
C -0.275 0.372 0.559
C -1.720 1.996 1.739
C 2.010 -0.180 -0.343
H -1.165 -1.012 -0.837
H 1.199 1.810 -0.099
H 2.803 0.135 -1.027

C=C(C)[C@@H]1CC[C@H](Oc2ccccc2)CC1, C15H20O

Rotational constants (GHz): 1.393, 0.236, 0.228

36
C=C(C)[C@@H]1CC[C@H](Oc2ccccc2)CC1 C15H20O
C -1.632 -0.287 -0.766
H -1.852 -4.324 0.724
H -2.536 -2.961 -0.307
H 1.939 -1.946 -0.758
H 1.397 -0.756 -1.918
H -0.095 1.125 -1.236
H 1.331 -4.442 -0.751
C -0.598 3.331 1.961
C 1.227 4.877 1.641
C 0.722 -4.085 0.081
H 0.372 -4.944 0.648
H -0.984 -0.764 -2.754
C 0.063 4.498 2.308
H 1.377 -3.498 0.728
C 1.084 -1.335 -1.044
C 1.060 2.892 0.263
H 0.365 -0.935 0.957
C 1.714 4.070 0.624
H -2.003 -0.786 0.130
H 1.742 5.787 1.912
H -0.333 5.115 3.101
O -0.844 1.413 0.665
H 1.468 2.284 -0.528
C -0.419 0.533 -0.373
H -2.419 0.381 -1.119
H 2.617 4.349 0.098
C -1.674 -3.523 0.020
C -0.438 -3.265 -0.414
C -0.104 2.522 0.934
C -1.274 -1.305 -1.849
C -0.107 -2.214 -1.455
H -1.503 3.025 2.465
C 0.712 -0.377 0.083
H 0.199 -2.772 -2.348
H -2.150 -1.896 -2.114
H 1.577 0.209 0.392